Bonds broken and formed (computed, gas phase, 298.15 K, bond dissociation enthalpies in kJ/mol, from a machine-learned potential, ±2 kJ/mol):

N#Cc1ccnc(O)n1 + ammonia (N) -> hydroxylamine (NO) + N#Cc1ccncn1: ΔH 220.3 kJ/mol
  broken: O-C in N#Cc1ccnc(O)n1 497.4, N-H in ammonia (N) 448.6
  formed: O-N in hydroxylamine (NO) 265.9, C-H in N#Cc1ccncn1 459.8